**Reaction enthalpies from bond strengths (calculated, isolated molecules, 298.15 K, bond dissociation enthalpies in kcal/mol, ±0.5 kcal/mol)**

C=CCCC(=S)C#N + chlorine (ClCl) -> C=CCCl + N#CC(=S)CCl; broken C-C in C=CCCC(=S)C#N 56.8, Cl-Cl in chlorine (ClCl) 57.8; formed C-Cl in C=CCCl 69.4, C-Cl in N#CC(=S)CCl 61.2; ΔH 114.6 - 130.6 = -16.0 kcal/mol

CC(C)(C)CC(=O)CF + hydrogen sulfide (S) -> CC(C)(C)CC(=O)CS + hydrogen fluoride (F); broken C-F in CC(C)(C)CC(=O)CF 104.3, S-H in hydrogen sulfide (S) 90.9; formed C-S in CC(C)(C)CC(=O)CS 68.4, F-H in hydrogen fluoride (F) 136.3; ΔH 195.2 - 204.7 = -9.5 kcal/mol

CC(C)CNC[N+](=O)[O-] + chloromethane (CCl) -> CNCC(C)C + O=[N+]([O-])CCl; broken N-C in CC(C)CNC[N+](=O)[O-] 87.4, C-Cl in chloromethane (CCl) 83.6; formed N-C in CNCC(C)C 80.8, C-Cl in O=[N+]([O-])CCl 77.2; ΔH 171.0 - 158.0 = 13.0 kcal/mol